# Electron affinities of radicals (calculated, gas phase, 298.15 K, ±0.5 kcal/mol)

| radical | anion | electron affinity (kcal/mol) |
| --- | --- | --- |
| CC(C)CC([NH])CCl | CC(C)CC([NH-])CCl | 33.6 |
| CC(C)CC=CCC[O] | CC(C)CC=CCC[O-] | 45.1 |
| NC(Cl)n1cnc(NC(=O)N(C(F)F)C2CCS2)c1[O] | NC(Cl)n1cnc(NC(=O)N(C(F)F)C2CCS2)c1[O-] | 53.4 |